## Effects of one substituent (calculated, isolated molecules, 298.15 K, ±0.02 eV)

### Bond dissociation enthalpy

substituent: molecule | product | bond dissociation enthalpy (eV)
- cyclopropyl: CC(=O)CCCCC1CC1 | [CH2]C(C)=O + [CH2]CCC1CC1 | 3.635
- methyl: CCCCCC(C)=O | [CH2]CCC + [CH2]C(C)=O | 3.637
- ethyl: CCCCCCC(C)=O | [CH2]CCCC + [CH2]C(C)=O | 3.639
- mercapto: CC(=O)CCCCS | [CH2]C(C)=O + [CH2]CCS | 3.644
- tert-butyl: CC(=O)CCCCC(C)(C)C | [CH2]C(C)=O + [CH2]CCC(C)(C)C | 3.648
- vinyl: C=CCCCCC(C)=O | [CH2]CCC=C + [CH2]C(C)=O | 3.648
- chloro: CC(=O)CCCCCl | [CH2]C(C)=O + [CH2]CCCl | 3.652
- amino: CC(=O)CCCCN | [CH2]C(C)=O + [CH2]CCN | 3.656
- ethynyl: C#CCCCCC(C)=O | C#CCC[CH2] + [CH2]C(C)=O | 3.660
- methoxy: COCCCCC(C)=O | [CH2]CCOC + [CH2]C(C)=O | 3.662
- bromo: CC(=O)CCCCBr | [CH2]C(C)=O + [CH2]CCBr | 3.671
- acetoxy: CC(=O)CCCCOC(C)=O | [CH2]C(C)=O + [CH2]CCOC(C)=O | 3.673
- methylthio: CSCCCCC(C)=O | [CH2]CCSC + [CH2]C(C)=O | 3.673
- nitro: CC(=O)CCCC[N+](=O)[O-] | [CH2]C(C)=O + [CH2]CC[N+](=O)[O-] | 3.692
- carboxy: CC(=O)CCCCC(=O)O | [CH2]C(C)=O + [CH2]CCC(=O)O | 3.693
- acetamido: CC(=O)CCCCNC(C)=O | [CH2]C(C)=O + [CH2]CCNC(C)=O | 3.708
- hydroxymethyl: CC(=O)CCCCCO | [CH2]C(C)=O + [CH2]CCCO | 3.712
- methoxycarbonyl: COC(=O)CCCCC(C)=O | [CH2]CCC(=O)OC + [CH2]C(C)=O | 3.718
- methylsulfonyl: CC(=O)CCCCS(C)(=O)=O | [CH2]C(C)=O + [CH2]CCS(C)(=O)=O | 3.730
- carbamoyl: CC(=O)CCCCC(N)=O | [CH2]C(C)=O + [CH2]CCC(N)=O | 3.752

substituent: molecule | product | bond dissociation enthalpy (eV)
- mercapto: COC(=O)CC(F)S | COC(=O)[CH]C(F)S + [H] | 4.129
- H: COC(=O)CCF | COC(=O)[CH]CF + [H] | 4.155
- hydroxymethyl: COC(=O)CC(F)CO | COC(=O)[CH]C(F)CO + [H] | 4.185
- acetamido: COC(=O)CC(F)NC(C)=O | COC(=O)[CH]C(F)NC(C)=O + [H] | 4.253
- methoxy: COC(=O)CC(F)OC | COC(=O)[CH]C(F)OC + [H] | 4.259
- fluoro: COC(=O)CC(F)F | COC(=O)[CH]C(F)F + [H] | 4.265
- difluoromethyl: COC(=O)CC(F)C(F)F | COC(=O)[CH]C(F)C(F)F + [H] | 4.281

### Proton affinity

substituent: molecule | product | proton affinity (eV)
- cyano: CON1CCOC(C#N)C1 | CO[NH+]1CCOC(C#N)C1 | 9.094
- fluoro: CON1CCOC(F)C1 | CO[NH+]1CCOC(F)C1 | 9.283
- chloro: CON1CCOC(Cl)C1 | CO[NH+]1CCOC(Cl)C1 | 9.320
- bromo: CON1CCOC(Br)C1 | CO[NH+]1CCOC(Br)C1 | 9.338
- carboxy: CON1CCOC(C(=O)O)C1 | CO[NH+]1CCOC(C(=O)O)C1 | 9.394
- vinyl: C=CC1CN(OC)CCO1 | C=CC1C[NH+](OC)CCO1 | 9.439
- hydroxymethyl: CON1CCOC(CO)C1 | CO[NH+]1CCOC(CO)C1 | 9.458
- ethyl: CCC1CN(OC)CCO1 | CCC1C[NH+](OC)CCO1 | 9.496
- dimethylamino: CON1CCOC(N(C)C)C1 | CO[NH+]1CCOC(N(C)C)C1 | 9.500
- isopropyl: CON1CCOC(C(C)C)C1 | CO[NH+]1CCOC(C(C)C)C1 | 9.505
- amino: CON1CCOC(N)C1 | CO[NH+]1CCOC(N)C1 | 9.521
- cyclopropyl: CON1CCOC(C2CC2)C1 | CO[NH+]1CCOC(C2CC2)C1 | 9.531
- hydroxy: CON1CCOC(O)C1 | CO[NH+]1CCOC(O)C1 | 9.541
- methylthio: CON1CCOC(SC)C1 | CO[NH+]1CCOC(SC)C1 | 9.544
- tert-butyl: CON1CCOC(C(C)(C)C)C1 | CO[NH+]1CCOC(C(C)(C)C)C1 | 9.549
- methoxy: COC1CN(OC)CCO1 | COC1C[NH+](OC)CCO1 | 9.653
- benzyl: CON1CCOC(Cc2ccccc2)C1 | CO[NH+]1CCOC(Cc2ccccc2)C1 | 9.681
- carbamoyl: CON1CCOC(C(N)=O)C1 | CO[NH+]1CCOC(C(N)=O)C1 | 9.702
- methoxycarbonyl: COC(=O)C1CN(OC)CCO1 | COC(=O)C1C[NH+](OC)CCO1 | 9.730
- aminomethyl: CON1CCOC(CN)C1 | CO[NH+]1CCOC(CN)C1 | 9.791